Bond lengths and angles (calculated, gas phase, atoms numbered as in the SMILES, hydrogens last)

COCC(=C=O)Cc1ccccc1:

bond,length (Å)
C1-O2,1.411
O2-C3,1.414
C3-C4,1.505
C4=C5,1.313
C5=O6,1.166
C4-C7,1.515
C7-C8,1.508
C8:C9,1.395
C9:C10,1.389
C10:C11,1.392
C11:C12,1.389
C12:C13,1.392
C13:C8,1.393

angle,value (degrees)
C1-O2-C3,112.5
O2-C3-C4,112.5
C3-C4-C5,119.8
C3-C4-C7,119.2
C5-C4-C7,120.9
C4-C5-O6,179.4
C4-C7-C8,111.5
C7-C8-C9,120.5
C7-C8-C13,120.6
C9-C8-C13,118.9
C8-C9-C10,120.6
C9-C10-C11,120.1
C10-C11-C12,119.7
C11-C12-C13,120.1

COCC(C)=C=O:

bond,length (Å)
C1-O2,1.411
O2-C3,1.413
C3-C4,1.505
C4-C5,1.505
C4=C6,1.314
C6=O7,1.166

angle,value (degrees)
C1-O2-C3,112.5
O2-C3-C4,112.9
C3-C4-C5,119.5
C3-C4-C6,119.0
C5-C4-C6,121.5
C4-C6-O7,179.0